Relaxed molecules: computed positions (Å); atoms in the order of the SMILES, hydrogens last

C=C/C=C(\S)C(=O)CC

Angles: C1–C2–C3 123°, C2–C3–C4 125°, C3–C4–S5 122°, C3–C4–C6 122°, S5–C4–C6 116°, C4–C6–O7 121°, C4–C6–C8 119°, O7–C6–C8 121°, C6–C8–C9 112°

atom x y z
C1 -2.754 -0.622 2.348
C2 -2.404 0.112 1.283
C3 -1.107 0.004 0.652
C4 -0.704 0.718 -0.423
S5 -1.742 1.898 -1.200
C6 0.661 0.543 -1.011
O7 1.009 1.203 -1.970
C8 1.598 -0.472 -0.389
C9 2.932 -0.538 -1.109
H10 -2.068 -1.335 2.785
H11 -3.729 -0.523 2.802
H12 -3.111 0.820 0.866
H13 -0.418 -0.709 1.087
H14 -0.811 2.220 -2.109
H15 1.103 -1.445 -0.397
H16 1.737 -0.210 0.662
H17 3.575 -1.280 -0.641
H18 2.796 -0.805 -2.155
H19 3.436 0.425 -1.082

CC(C)C(CC=O)CC=O

Angles: C1–C2–C3 110°, C1–C2–C4 113°, C3–C2–C4 111°, C2–C4–C5 112°, C2–C4–C8 113°, C5–C4–C8 110°, C4–C5–C6 114°, C5–C6–O7 125°, C4–C8–C9 110°, C8–C9–O10 124°

atom x y z
C1 -1.065 -0.875 -1.602
C2 -0.436 0.395 -1.034
C3 -1.470 1.512 -0.965
C4 0.241 0.173 0.330
C5 1.557 -0.585 0.196
C6 2.684 0.230 -0.373
O7 2.616 1.406 -0.641
C8 -0.674 -0.542 1.338
C9 -0.130 -0.362 2.724
O10 0.431 -1.225 3.356
H11 -0.359 -1.704 -1.647
H12 -1.919 -1.192 -1.004
H13 -1.424 -0.695 -2.614
H14 0.352 0.723 -1.715
H15 -1.890 1.706 -1.951
H16 -1.023 2.436 -0.599
H17 -2.299 1.248 -0.306
H18 0.479 1.166 0.726
H19 1.445 -1.479 -0.425
H20 1.905 -0.963 1.164
H21 3.629 -0.321 -0.527
H22 -0.745 -1.607 1.120
H23 -1.673 -0.103 1.304
H24 -0.232 0.657 3.142

CCSC[SiH3]

Angles: C1–C2–S3 114°, C2–S3–C4 101°, S3–C4–Si5 110°

atom x y z
C1 -0.675 -0.254 2.239
C2 0.637 0.275 1.687
S3 0.486 1.110 0.091
C4 0.091 -0.280 -0.985
Si5 0.029 0.288 -2.771
H6 -0.517 -0.729 3.206
H7 -1.111 -0.996 1.572
H8 -1.392 0.556 2.361
H9 1.061 1.027 2.352
H10 1.376 -0.523 1.584
H11 -0.873 -0.717 -0.715
H12 0.858 -1.051 -0.884
H13 -0.304 -0.868 -3.625
H14 -1.006 1.326 -2.936
H15 1.337 0.834 -3.173

CC(C)(C)CNC(=O)[C@@H](N)CCl

Angles: C1–C2–C3 110°, C1–C2–C4 110°, C1–C2–C5 107°, C3–C2–C4 110°, C3–C2–C5 110°, C4–C2–C5 110°, C2–C5–N6 114°, C5–N6–C7 123°, N6–C7–O8 125°, N6–C7–C9 115°, O8–C7–C9 120°, C7–C9–N10 112°, C7–C9–C11 109°, N10–C9–C11 115°, C9–C11–Cl12 110°

atom x y z
C1 -0.667 3.056 1.207
C2 -0.024 1.797 0.632
C3 1.137 2.186 -0.280
C4 0.482 0.911 1.767
C5 -1.101 1.060 -0.174
N6 -0.639 -0.156 -0.803
C7 -0.888 -1.375 -0.295
O8 -1.522 -1.590 0.727
C9 -0.340 -2.544 -1.123
N10 0.558 -2.102 -2.182
C11 0.236 -3.589 -0.182
Cl12 1.756 -2.994 0.554
H13 0.057 3.621 1.795
H14 -1.505 2.801 1.858
H15 -1.038 3.707 0.413
H16 0.795 2.816 -1.104
H17 1.623 1.303 -0.698
H18 1.890 2.743 0.279
H19 1.228 1.448 2.357
H20 0.944 0.002 1.384
H21 -0.335 0.618 2.424
H22 -1.487 1.725 -0.950
H23 -1.924 0.784 0.484
H24 -0.124 -0.142 -1.669
H25 -1.219 -2.995 -1.590
H26 1.501 -2.029 -1.818
H27 0.578 -2.774 -2.935
H28 0.485 -4.503 -0.712
H29 -0.453 -3.786 0.632